## Calculated effects of one substituent (isolated molecules, 298.15 K, ±0.6 kcal/mol)

### Bond dissociation enthalpy

substituent	molecule	product	bond dissociation enthalpy (kcal/mol)
acetoxy	CC(=O)OCC(=O)CN[N+](=O)[O-]	[CH2]OC(C)=O + O=[C]CN[N+](=O)[O-]	84.1
dimethylamino	CN(C)CC(=O)CN[N+](=O)[O-]	[CH2]N(C)C + O=[C]CN[N+](=O)[O-]	78.3
tert-butyl	CC(C)(C)CC(=O)CN[N+](=O)[O-]	[CH2]C(C)(C)C + O=[C]CN[N+](=O)[O-]	86.3
nitro	O=C(CN[N+](=O)[O-])C[N+](=O)[O-]	O=[C]CN[N+](=O)[O-] + [CH2][N+](=O)[O-]	80.2
methylthio	CSCC(=O)CN[N+](=O)[O-]	[CH2]SC + O=[C]CN[N+](=O)[O-]	79.3

substituent	molecule	product	bond dissociation enthalpy (kcal/mol)
dimethylamino	CN(C)C(=O)CCC(=O)S(C)(=O)=O	CN(C)C(=O)[CH]CC(=O)S(C)(=O)=O + [H]	95.1
H	CS(=O)(=O)C(=O)CCC=O	CS(=O)(=O)C(=O)C[CH]C=O + [H]	93.1
methoxy	COC(=O)CCC(=O)S(C)(=O)=O	COC(=O)[CH]CC(=O)S(C)(=O)=O + [H]	95.8
cyanomethyl	CS(=O)(=O)C(=O)CCC(=O)CC#N	CS(=O)(=O)C(=O)C[CH]C(=O)CC#N + [H]	93.9
carboxy	CS(=O)(=O)C(=O)CCC(=O)C(=O)O	CS(=O)(=O)C(=O)C[CH]C(=O)C(=O)O + [H]	92.8

### Deprotonation enthalpy

substituent	molecule	product	deprotonation enthalpy (kcal/mol)
carbamoyl	NC(=O)c1cccc(S(=O)(=O)NC[N+](=O)[O-])c1	NC(=O)c1cccc(S(=O)(=O)[N-]C[N+](=O)[O-])c1	323.1
methoxy	COc1cccc(S(=O)(=O)NC[N+](=O)[O-])c1	COc1cccc(S(=O)(=O)[N-]C[N+](=O)[O-])c1	329.3
methylsulfonyl	CS(=O)(=O)c1cccc(S(=O)(=O)NC[N+](=O)[O-])c1	CS(=O)(=O)c1cccc(S(=O)(=O)[N-]C[N+](=O)[O-])c1	320.1
amino	Nc1cccc(S(=O)(=O)NC[N+](=O)[O-])c1	Nc1cccc(S(=O)(=O)[N-]C[N+](=O)[O-])c1	331.0
methyl	Cc1cccc(S(=O)(=O)NC[N+](=O)[O-])c1	Cc1cccc(S(=O)(=O)[N-]C[N+](=O)[O-])c1	330.2